**Computed conformers (isolated molecules, atoms numbered as in the SMILES, hydrogens last, machine-learned potential, ±0.1 kcal/mol)**

CCCOC(=O)NCOC(C)=O:

conformer: shape, energy above the lowest (kcal/mol)
- 1: C1-C2-C3-O4 177°; C2-C3-O4-C5 83°; C3-O4-C5-O6 3°; O4-C5-N7-C8 -170°; C5-N7-C8-O9 86°, 0.00
- 2: C1-C2-C3-O4 -63°; C2-C3-O4-C5 -179°; C3-O4-C5-O6 2°; O4-C5-N7-C8 -171°; C5-N7-C8-O9 88°, 0.14
- 3: C1-C2-C3-O4 58°; C2-C3-O4-C5 81°; C3-O4-C5-O6 5°; O4-C5-N7-C8 17°; C5-N7-C8-O9 73°, 1.04
- 4: C1-C2-C3-O4 -64°; C2-C3-O4-C5 179°; C3-O4-C5-O6 0°; O4-C5-N7-C8 -14°; C5-N7-C8-O9 -79°, 1.46
- 5: C1-C2-C3-O4 179°; C2-C3-O4-C5 -180°; C3-O4-C5-O6 -1°; O4-C5-N7-C8 14°; C5-N7-C8-O9 80°, 1.55

NC[C@@H](Cl)CCOC(F)(F)F:

- 1: H12-N1-C2-C3 69°; N1-C2-C3-Cl4 -66°; C2-C3-C5-C6 176°; C3-C5-C6-O7 -61°; C5-C6-O7-C8 179°, 0.00
- 2: H12-N1-C2-C3 -176°; N1-C2-C3-Cl4 -70°; C2-C3-C5-C6 54°; C3-C5-C6-O7 56°; C5-C6-O7-C8 180°, 0.28
- 3: H12-N1-C2-C3 176°; N1-C2-C3-Cl4 64°; C2-C3-C5-C6 177°; C3-C5-C6-O7 -62°; C5-C6-O7-C8 179°, 0.38
- 4: H12-N1-C2-C3 59°; N1-C2-C3-Cl4 60°; C2-C3-C5-C6 176°; C3-C5-C6-O7 -174°; C5-C6-O7-C8 -179°, 1.26
- 5: H12-N1-C2-C3 -58°; N1-C2-C3-Cl4 172°; C2-C3-C5-C6 176°; C3-C5-C6-O7 -61°; C5-C6-O7-C8 180°, 1.30

CCC(C)(C)[C@@H]1CCC[C@@H](NC(C)=O)C1:

- 1: C1-C2-C3-C4 -68°; C2-C3-C6-C7 180°; C9-C10-N11-C12 -163°; C10-N11-C12-C13 -177°; C3 on C6 equatorial; N11 on C10 axial, 0.00
- 2: C1-C2-C3-C4 -67°; C2-C3-C6-C7 179°; C9-C10-N11-C12 -78°; C10-N11-C12-C13 177°; C3 on C6 equatorial; N11 on C10 axial, 0.56
- 3: C1-C2-C3-C4 62°; C2-C3-C6-C7 65°; C9-C10-N11-C12 -161°; C10-N11-C12-C13 -178°; C3 on C6 equatorial; N11 on C10 axial, 1.23
- 4: C1-C2-C3-C4 67°; C2-C3-C6-C7 -164°; C9-C10-N11-C12 -78°; C10-N11-C12-C13 -178°; C3 on C6 equatorial; N11 on C10 axial, 1.63
- 5: C1-C2-C3-C4 51°; C2-C3-C6-C7 -71°; C9-C10-N11-C12 -79°; C10-N11-C12-C13 -180°; C3 on C6 equatorial; N11 on C10 axial, 1.72

CCC(C)(C)[C@@H]1CCC[C@H](NC(C)=O)C1:

- 1: C1-C2-C3-C4 -67°; C2-C3-C6-C7 -179°; C9-C10-N11-C12 83°; C10-N11-C12-C13 -179°; C3 on C6 equatorial; N11 on C10 equatorial, 0.00
- 2: C1-C2-C3-C4 66°; C2-C3-C6-C7 -54°; C9-C10-N11-C12 81°; C10-N11-C12-C13 -177°; C3 on C6 equatorial; N11 on C10 equatorial, 0.00
- 3: C1-C2-C3-C4 -59°; C2-C3-C6-C7 64°; C9-C10-N11-C12 80°; C10-N11-C12-C13 -176°; C3 on C6 equatorial; N11 on C10 equatorial, 0.79
- 4: C1-C2-C3-C4 71°; C2-C3-C6-C7 -53°; C9-C10-N11-C12 159°; C10-N11-C12-C13 177°; C3 on C6 equatorial; N11 on C10 equatorial, 0.92
- 5: C1-C2-C3-C4 54°; C2-C3-C6-C7 -173°; C9-C10-N11-C12 160°; C10-N11-C12-C13 176°; C3 on C6 equatorial; N11 on C10 equatorial, 0.98

CC(C)(C)[C@H]1C=C[C@@H](C(N)=O)C=C1:

- 1: C1-C2-C5-C6 54°; C7-C8-C9-N10 93°; C8-C9-N10-H27 -7°, 0.00
- 2: C1-C2-C5-C6 -66°; C7-C8-C9-N10 -158°; C8-C9-N10-H27 9°, 2.11

CC(=O)[C@@]1(O)Cc2ocnc2[C@@H](SC[C@@H]2NCC[C@@]2(C)O)C1:

- 1: C1-C2-C4-O5 169°; C2-C4-O5-H26 9°; C11-C12-S13-C14 -74°; C12-S13-C14-C15 -69°; S13-C14-C15-N16 -56°; hydrogen bond O5-H···O3 1.95 Å; hydrogen bond O21-H···N16 2.24 Å, 0.00
- 2: C1-C2-C4-O5 168°; C2-C4-O5-H26 11°; C11-C12-S13-C14 -74°; C12-S13-C14-C15 -151°; S13-C14-C15-N16 -175°; hydrogen bond O5-H···O3 1.96 Å, 1.93
- 3: C1-C2-C4-O5 169°; C2-C4-O5-H26 10°; C11-C12-S13-C14 51°; C12-S13-C14-C15 -171°; S13-C14-C15-N16 -175°; hydrogen bond O5-H···O3 1.95 Å, 2.45
- 4: C1-C2-C4-O5 169°; C2-C4-O5-H26 10°; C11-C12-S13-C14 -77°; C12-S13-C14-C15 -85°; S13-C14-C15-N16 59°; hydrogen bond O5-H···O3 1.96 Å, 2.46
- 5: C1-C2-C4-O5 14°; C2-C4-O5-H26 174°; C11-C12-S13-C14 56°; C12-S13-C14-C15 -169°; S13-C14-C15-N16 -174°, 3.35